**Conformers (computed, isolated molecules, atoms numbered as in the SMILES, hydrogens last, machine-learned potential, ±0.004 eV)**

COC(=O)[C@H]1CN(CO)CC[C@H]1C(=O)[C@H]1C[C@@H]1OC:

conformer: shape | relative energy (eV)
- 1: C1-O2-C3-O4 2°; O2-C3-C5-C6 30°; C6-N7-C8-O9 68°; N7-C8-O9-H28 -71°; C11-C12-C13-O14 103°; C3 on C5 equatorial; C8 on N7 equatorial; C13 on C12 axial | 0.000
- 2: C1-O2-C3-O4 2°; O2-C3-C5-C6 28°; C6-N7-C8-O9 -166°; N7-C8-O9-H28 53°; C11-C12-C13-O14 103°; C3 on C5 equatorial; C8 on N7 equatorial; C13 on C12 axial | 0.005
- 3: C1-O2-C3-O4 1°; O2-C3-C5-C6 53°; C6-N7-C8-O9 -64°; N7-C8-O9-H28 179°; C11-C12-C13-O14 175°; C3 on C5 axial; C8 on N7 equatorial; C13 on C12 equatorial | 0.066
- 4: C1-O2-C3-O4 0°; O2-C3-C5-C6 53°; C6-N7-C8-O9 68°; N7-C8-O9-H28 51°; C11-C12-C13-O14 172°; C3 on C5 axial; C8 on N7 equatorial; C13 on C12 equatorial | 0.071
- 5: C1-O2-C3-O4 1°; O2-C3-C5-C6 -142°; C6-N7-C8-O9 66°; N7-C8-O9-H28 45°; C11-C12-C13-O14 -177°; C3 on C5 axial; C8 on N7 equatorial; C13 on C12 equatorial | 0.124

COC(=O)[C@H]1CN(CO)CC[C@H]1C(=O)[C@@H]1C[C@@H]1OC:

- 1: C1-O2-C3-O4 1°; O2-C3-C5-C6 48°; C6-N7-C8-O9 69°; N7-C8-O9-H28 50°; C11-C12-C13-O14 -24°; C3 on C5 axial; C8 on N7 equatorial; C13 on C12 equatorial | 0.000
- 2: C1-O2-C3-O4 5°; O2-C3-C5-C6 -114°; C6-N7-C8-O9 -66°; N7-C8-O9-H28 78°; C11-C12-C13-O14 140°; C3 on C5 axial; C8 on N7 equatorial; C13 on C12 equatorial | 0.028
- 3: C1-O2-C3-O4 -1°; O2-C3-C5-C6 74°; C6-N7-C8-O9 -62°; N7-C8-O9-H28 -76°; C11-C12-C13-O14 131°; C3 on C5 axial; C8 on N7 equatorial; C13 on C12 equatorial | 0.036
- 4: C1-O2-C3-O4 3°; O2-C3-C5-C6 22°; C6-N7-C8-O9 158°; N7-C8-O9-H28 -46°; C11-C12-C13-O14 118°; C3 on C5 equatorial; C8 on N7 axial; C13 on C12 axial | 0.039
- 5: C1-O2-C3-O4 3°; O2-C3-C5-C6 -129°; C6-N7-C8-O9 167°; N7-C8-O9-H28 -56°; C11-C12-C13-O14 169°; C3 on C5 axial; C8 on N7 equatorial; C13 on C12 equatorial | 0.045

COC(=O)[C@H]1CN[C@H](Br)C[C@H]1CNB(O)O:

- 1: C1-O2-C3-O4 -1°; O2-C3-C5-C6 135°; C10-C11-C12-N13 -179°; C11-C12-N13-B14 96°; C12-N13-B14-O15 -178°; C3 on C5 axial; Br9 on C8 axial; C12 on C11 equatorial | 0.000
- 2: C1-O2-C3-O4 -1°; O2-C3-C5-C6 -8°; C10-C11-C12-N13 -62°; C11-C12-N13-B14 111°; C12-N13-B14-O15 3°; C3 on C5 axial; Br9 on C8 axial; C12 on C11 equatorial | 0.212
- 3: C1-O2-C3-O4 -2°; O2-C3-C5-C6 176°; C10-C11-C12-N13 -178°; C11-C12-N13-B14 -118°; C12-N13-B14-O15 1°; C3 on C5 equatorial; Br9 on C8 equatorial; C12 on C11 axial | 0.229
- 4: C1-O2-C3-O4 3°; O2-C3-C5-C6 -13°; C10-C11-C12-N13 -180°; C11-C12-N13-B14 71°; C12-N13-B14-O15 6°; C3 on C5 equatorial; Br9 on C8 equatorial; C12 on C11 axial | 0.306
- 5: C1-O2-C3-O4 -3°; O2-C3-C5-C6 168°; C10-C11-C12-N13 -60°; C11-C12-N13-B14 -91°; C12-N13-B14-O15 180°; C3 on C5 equatorial; Br9 on C8 equatorial; C12 on C11 axial | 0.312